**Computed conformers (gas phase, atoms numbered as in the SMILES, hydrogens last, from a machine-learned potential, ±0.4 kJ/mol)**

C=CC(=O)CC(C)(C)C:

conformer	shape	relative energy (kJ/mol)
1	C1-C2-C3-O4 179°; C2-C3-C5-C6 -180°; C3-C5-C6-C7 -62°	0.00
2	C1-C2-C3-O4 0°; C2-C3-C5-C6 -180°; C3-C5-C6-C7 61°	0.23
3	C1-C2-C3-O4 176°; C2-C3-C5-C6 -101°; C3-C5-C6-C7 178°	0.48
4	C1-C2-C3-O4 2°; C2-C3-C5-C6 -94°; C3-C5-C6-C7 177°	0.97

NC[C@H](c1ccc(NN)cc1)[C@@]1(C(F)F)CCN1:

conformer	shape	relative energy (kJ/mol)
1	H19-N1-C2-C3 -180°; N1-C2-C3-C4 -63°; C2-C3-C4-C5 -60°; C6-C7-N8-N9 -158°; C7-N8-N9-H27 33°	0.00
2	H19-N1-C2-C3 58°; N1-C2-C3-C4 -57°; C2-C3-C4-C5 -57°; C6-C7-N8-N9 -158°; C7-N8-N9-H27 34°	0.04
3	H19-N1-C2-C3 176°; N1-C2-C3-C4 56°; C2-C3-C4-C5 -86°; C6-C7-N8-N9 -25°; C7-N8-N9-H27 84°; hydrogen bond N18-H···N1 2.13 Å	3.03
4	H19-N1-C2-C3 -68°; N1-C2-C3-C4 56°; C2-C3-C4-C5 -77°; C6-C7-N8-N9 157°; C7-N8-N9-H27 -33°	4.10
5	H19-N1-C2-C3 -63°; N1-C2-C3-C4 -54°; C2-C3-C4-C5 -36°; C6-C7-N8-N9 -157°; C7-N8-N9-H27 34°	8.88

COC(=O)CN(C=O)Cc1ccccc1:

conformer	shape	relative energy (kJ/mol)
1	C1-O2-C3-O4 -1°; O2-C3-C5-N6 -180°; C3-C5-N6-C7 95°; C5-N6-C7-O8 5°; C5-N6-C9-C10 -63°	0.00
2	C1-O2-C3-O4 1°; O2-C3-C5-N6 -178°; C3-C5-N6-C7 -100°; C5-N6-C7-O8 -3°; C5-N6-C9-C10 62°	0.01
3	C1-O2-C3-O4 -1°; O2-C3-C5-N6 177°; C3-C5-N6-C7 111°; C5-N6-C7-O8 177°; C5-N6-C9-C10 -65°	3.36
4	C1-O2-C3-O4 0°; O2-C3-C5-N6 175°; C3-C5-N6-C7 115°; C5-N6-C7-O8 174°; C5-N6-C9-C10 -68°	3.40